Calculated positions (nm) and forces (kJ/mol/nm, ±9), one bond to hydrogen stretched or pressed. Atoms in the order of the SMILES, hydrogens last

molecule                       bond     relaxed length (nm)  length (nm)  force on H, away from its neighbour (kJ/mol/nm)  energy above the relaxed shape (kJ/mol)
O=C[C@H](/C=C\B(O)O)Cc1ccccc1  C13–H26  0.1081               0.1297       -4047                                            53.5

O=C[C@H](/C=C\B(O)O)Cc1ccccc1

O1: at (0.2919, 0.2315, -0.0740); force (2, 0, 4)
C2: at (0.2385, 0.1342, -0.1224); force (12, 3, -14)
C3: at (0.1148, 0.0698, -0.0641); force (-7, -4, -30)
C4: at (0.1600, -0.0262, 0.0434); force (-3, -33, -5)
C5: at (0.1761, 0.0054, 0.1726); force (6, 1, 13)
B6: at (0.1468, 0.1448, 0.2403); force (-7, 5, 11)
O7: at (0.1736, 0.2646, 0.1837); force (0, -7, -21)
O8: at (0.0906, 0.1496, 0.3649); force (-3, -3, -2)
C9: at (0.0333, -0.0006, -0.1732); force (26, -5, 8)
C10: at (-0.0944, -0.0589, -0.1189); force (39, -6, -9)
C11: at (-0.2009, 0.0248, -0.0858); force (-12, -59, 13)
C12: at (-0.3179, -0.0272, -0.0318); force (-232, 2, 90)
C13: at (-0.3298, -0.1641, -0.0101); force (-3040, -1351, 1388)
C14: at (-0.2244, -0.2483, -0.0430); force (-164, -177, 92)
C15: at (-0.1074, -0.1958, -0.0970); force (-21, 73, -10)
H16: at (0.2816, 0.0869, -0.2124); force (-11, -1, 11)
H17: at (0.0559, 0.1497, -0.0188); force (-1, 3, 10)
H18: at (0.1810, -0.1272, 0.0093); force (1, 17, 5)
H19: at (0.2086, -0.0760, 0.2370); force (-2, 5, -4)
H20: at (0.2197, 0.2602, 0.0988); force (-1, 7, 15)
H21: at (0.0690, 0.0630, 0.3991); force (7, 3, -3)
H22: at (0.0941, -0.0798, -0.2175); force (-9, 6, -3)
H23: at (0.0107, 0.0708, -0.2527); force (-1, 2, 1)
H24: at (-0.1924, 0.1315, -0.1025); force (-11, -2, 5)
H25: at (-0.3997, 0.0389, -0.0069); force (29, -7, -9)
H26: at (-0.4391, -0.2129, 0.0399); force (3411, 1522, -1557)
H27: at (-0.2329, -0.3549, -0.0267); force (10, 14, -9)
H28: at (-0.0256, -0.2619, -0.1229); force (-17, -8, 9)